## Enthalpies of homolysis (calculated, gas phase, 298.15 K, from a machine-learned potential, ±0.4 kcal/mol)

### C=CC(=C)C(N)=O

bond,radicals formed,enthalpy of homolysis (kcal/mol)
C-C,vinyl radical ([CH]=C) + C=[C]C(N)=O,112.3
C-C,C=[C]C=C + N[C]=O,86.9
C-N,C=CC(=C)[C]=O + amino radical ([NH2]),96.9
C-H,[CH]=CC(=C)C(N)=O + hydrogen atom ([H]),111.5
C-H,C=[C]C(=C)C(N)=O + hydrogen atom ([H]),98.6
C-H,[CH]=C(C=C)C(N)=O + hydrogen atom ([H]),112.0
N-H,C=CC(=C)C([NH])=O + hydrogen atom ([H]),111.4

### C=CC(=C)C1CC1

bond,radicals formed,enthalpy of homolysis (kcal/mol)
C-C,vinyl radical ([CH]=C) + C=[C]C1CC1,111.8
C-C,C=[C]C=C + [CH]1CC1,100.8
C-H,[CH]=CC(=C)C1CC1 + hydrogen atom ([H]),111.5
C-H,C=[C]C(=C)C1CC1 + hydrogen atom ([H]),101.7
C-H,[CH]=C(C=C)C1CC1 + hydrogen atom ([H]),112.6
C-H,C=CC(=C)[C]1CC1 + hydrogen atom ([H]),97.3
C-H,C=CC(=C)C1[CH]C1 + hydrogen atom ([H]),108.8

### C=CC(=C)C1CO1

bond,radicals formed,enthalpy of homolysis (kcal/mol)
C-C,vinyl radical ([CH]=C) + C=[C]C1CO1,113.8
C-C,C=[C]C=C + [CH]1CO1,97.8
C-H,[CH]=CC(=C)C1CO1 + hydrogen atom ([H]),111.0
C-H,C=[C]C(=C)C1CO1 + hydrogen atom ([H]),102.0
C-H,[CH]=C(C=C)C1CO1 + hydrogen atom ([H]),113.8
C-H,C=CC(=C)[C]1CO1 + hydrogen atom ([H]),95.8
C-H,C=CC(=C)C1[CH]O1 + hydrogen atom ([H]),104.1